**Deprotonation enthalpies of CS(=O)(=O)CS(=O)(=O)NCCN (computed, isolated molecules, 298.15 K, machine-learned potential, ±0.5 kcal/mol)**

ion formed                     atom  deprotonation enthalpy (kcal/mol)
CS(=O)(=O)CS(=O)(=O)[N-]CCN    N     331.8
CS(=O)(=O)[CH-]S(=O)(=O)NCCN   C     334.1
[CH2-]S(=O)(=O)CS(=O)(=O)NCCN  C     355.0